Computed effects of one substituent (gas phase, 298.15 K, machine-learned potential, ±2 kJ/mol)

Bond dissociation enthalpy

substituent: molecule; product; bond dissociation enthalpy (kJ/mol)
- bromo: COC(=O)N1CCC(Br)CC1=O; COC(=O)N1CCC(Br)[CH]C1=O + [H]; 383.4
- tert-butyl: COC(=O)N1CCC(C(C)(C)C)CC1=O; COC(=O)N1CCC(C(C)(C)C)[CH]C1=O + [H]; 384.1
- H: COC(=O)N1CCCCC1=O; COC(=O)N1CCC[CH]C1=O + [H]; 386.4
- methylthio: COC(=O)N1CCC(SC)CC1=O; COC(=O)N1CCC(SC)[CH]C1=O + [H]; 386.4
- phenyl: COC(=O)N1CCC(c2ccccc2)CC1=O; COC(=O)N1CCC(c2ccccc2)[CH]C1=O + [H]; 386.9
- isopropyl: COC(=O)N1CCC(C(C)C)CC1=O; COC(=O)N1CCC(C(C)C)[CH]C1=O + [H]; 387.1
- mercapto: COC(=O)N1CCC(S)CC1=O; COC(=O)N1CCC(S)[CH]C1=O + [H]; 387.8
- ethyl: CCC1CCN(C(=O)OC)C(=O)C1; CCC1[CH]C(=O)N(C(=O)OC)CC1 + [H]; 388.0
- dimethylamino: COC(=O)N1CCC(N(C)C)CC1=O; COC(=O)N1CCC(N(C)C)[CH]C1=O + [H]; 388.1
- aminomethyl: COC(=O)N1CCC(CN)CC1=O; COC(=O)N1CCC(CN)[CH]C1=O + [H]; 388.6
- benzyl: COC(=O)N1CCC(Cc2ccccc2)CC1=O; COC(=O)N1CCC(Cc2ccccc2)[CH]C1=O + [H]; 388.9
- cyclopropyl: COC(=O)N1CCC(C2CC2)CC1=O; COC(=O)N1CCC(C2CC2)[CH]C1=O + [H]; 389.0
- methyl: COC(=O)N1CCC(C)CC1=O; COC(=O)N1CCC(C)[CH]C1=O + [H]; 389.1
- hydroxymethyl: COC(=O)N1CCC(CO)CC1=O; COC(=O)N1CCC(CO)[CH]C1=O + [H]; 389.1
- vinyl: C=CC1CCN(C(=O)OC)C(=O)C1; C=CC1[CH]C(=O)N(C(=O)OC)CC1 + [H]; 389.2
- acetyl: COC(=O)N1CCC(C(C)=O)CC1=O; COC(=O)N1CCC(C(C)=O)[CH]C1=O + [H]; 389.8
- methoxycarbonyl: COC(=O)C1CCN(C(=O)OC)C(=O)C1; COC(=O)C1[CH]C(=O)N(C(=O)OC)CC1 + [H]; 390.2
- methylsulfonyl: COC(=O)N1CCC(S(C)(=O)=O)CC1=O; COC(=O)N1CCC(S(C)(=O)=O)[CH]C1=O + [H]; 390.2
- chloro: COC(=O)N1CCC(Cl)CC1=O; COC(=O)N1CCC(Cl)[CH]C1=O + [H]; 390.2
- acetamido: COC(=O)N1CCC(NC(C)=O)CC1=O; COC(=O)N1CCC(NC(C)=O)[CH]C1=O + [H]; 390.3
- carbamoyl: COC(=O)N1CCC(C(N)=O)CC1=O; COC(=O)N1CCC(C(N)=O)[CH]C1=O + [H]; 391.2
- carboxy: COC(=O)N1CCC(C(=O)O)CC1=O; COC(=O)N1CCC(C(=O)O)[CH]C1=O + [H]; 391.7
- amino: COC(=O)N1CCC(N)CC1=O; COC(=O)N1CCC(N)[CH]C1=O + [H]; 393.0
- formyl: COC(=O)N1CCC(C=O)CC1=O; COC(=O)N1CCC(C=O)[CH]C1=O + [H]; 393.3
- ethynyl: C#CC1CCN(C(=O)OC)C(=O)C1; C#CC1[CH]C(=O)N(C(=O)OC)CC1 + [H]; 393.7
- trifluoromethyl: COC(=O)N1CCC(C(F)(F)F)CC1=O; COC(=O)N1CCC(C(F)(F)F)[CH]C1=O + [H]; 393.9
- hydroxy: COC(=O)N1CCC(O)CC1=O; COC(=O)N1CCC(O)[CH]C1=O + [H]; 395.3
- nitro: COC(=O)N1CCC([N+](=O)[O-])CC1=O; COC(=O)N1CCC([N+](=O)[O-])[CH]C1=O + [H]; 395.9
- cyano: COC(=O)N1CCC(C#N)CC1=O; COC(=O)N1CCC(C#N)[CH]C1=O + [H]; 396.1
- acetoxy: COC(=O)N1CCC(OC(C)=O)CC1=O; COC(=O)N1CCC(OC(C)=O)[CH]C1=O + [H]; 396.4
- methoxy: COC(=O)N1CCC(OC)CC1=O; COC(=O)N1CCC(OC)[CH]C1=O + [H]; 396.8
- fluoro: COC(=O)N1CCC(F)CC1=O; COC(=O)N1CCC(F)[CH]C1=O + [H]; 398.6

- dimethylamino: CN(C)c1cccc2ccc(C#N)cc12; CN(C)c1c[c]cc2ccc(C#N)cc12 + [H]; 470.2
- methoxy: COc1cccc2ccc(C#N)cc12; COc1c[c]cc2ccc(C#N)cc12 + [H]; 471.3
- mercapto: N#Cc1ccc2cccc(S)c2c1; N#Cc1ccc2c[c]cc(S)c2c1 + [H]; 471.4
- tert-butyl: CC(C)(C)c1cccc2ccc(C#N)cc12; CC(C)(C)c1c[c]cc2ccc(C#N)cc12 + [H]; 471.4
- isopropyl: CC(C)c1cccc2ccc(C#N)cc12; CC(C)c1c[c]cc2ccc(C#N)cc12 + [H]; 471.5
- amino: N#Cc1ccc2cccc(N)c2c1; N#Cc1ccc2c[c]cc(N)c2c1 + [H]; 471.6
- cyclopropyl: N#Cc1ccc2cccc(C3CC3)c2c1; N#Cc1ccc2c[c]cc(C3CC3)c2c1 + [H]; 471.8
- ethyl: CCc1cccc2ccc(C#N)cc12; CCc1c[c]cc2ccc(C#N)cc12 + [H]; 472.0
- methyl: Cc1cccc2ccc(C#N)cc12; Cc1c[c]cc2ccc(C#N)cc12 + [H]; 472.1
- acetamido: CC(=O)Nc1cccc2ccc(C#N)cc12; CC(=O)Nc1c[c]cc2ccc(C#N)cc12 + [H]; 472.2
- phenyl: N#Cc1ccc2cccc(-c3ccccc3)c2c1; N#Cc1ccc2c[c]cc(-c3ccccc3)c2c1 + [H]; 472.3
- vinyl: C=Cc1cccc2ccc(C#N)cc12; C=Cc1c[c]cc2ccc(C#N)cc12 + [H]; 472.4
- methylthio: CSc1cccc2ccc(C#N)cc12; CSc1c[c]cc2ccc(C#N)cc12 + [H]; 472.4
- aminomethyl: N#Cc1ccc2cccc(CN)c2c1; N#Cc1ccc2c[c]cc(CN)c2c1 + [H]; 472.4
- hydroxy: N#Cc1ccc2cccc(O)c2c1; N#Cc1ccc2c[c]cc(O)c2c1 + [H]; 472.6
- H: N#Cc1ccc2ccccc2c1; N#Cc1ccc2c[c]ccc2c1 + [H]; 472.8
- hydroxymethyl: N#Cc1ccc2cccc(CO)c2c1; N#Cc1ccc2c[c]cc(CO)c2c1 + [H]; 472.9
- bromo: N#Cc1ccc2cccc(Br)c2c1; N#Cc1ccc2c[c]cc(Br)c2c1 + [H]; 473.6
- carbamoyl: N#Cc1ccc2cccc(C(N)=O)c2c1; N#Cc1ccc2c[c]cc(C(N)=O)c2c1 + [H]; 473.6
- ethynyl: C#Cc1cccc2ccc(C#N)cc12; C#Cc1c[c]cc2ccc(C#N)cc12 + [H]; 473.8
- acetoxy: CC(=O)Oc1cccc2ccc(C#N)cc12; CC(=O)Oc1c[c]cc2ccc(C#N)cc12 + [H]; 473.9
- acetyl: CC(=O)c1cccc2ccc(C#N)cc12; CC(=O)c1c[c]cc2ccc(C#N)cc12 + [H]; 473.9
- chloro: N#Cc1ccc2cccc(Cl)c2c1; N#Cc1ccc2c[c]cc(Cl)c2c1 + [H]; 474.0
- fluoro: N#Cc1ccc2cccc(F)c2c1; N#Cc1ccc2c[c]cc(F)c2c1 + [H]; 474.2
- methoxycarbonyl: COC(=O)c1cccc2ccc(C#N)cc12; COC(=O)c1c[c]cc2ccc(C#N)cc12 + [H]; 474.2
- carboxy: N#Cc1ccc2cccc(C(=O)O)c2c1; N#Cc1ccc2c[c]cc(C(=O)O)c2c1 + [H]; 474.8
- formyl: N#Cc1ccc2cccc(C=O)c2c1; N#Cc1ccc2c[c]cc(C=O)c2c1 + [H]; 474.8
- methylsulfonyl: CS(=O)(=O)c1cccc2ccc(C#N)cc12; CS(=O)(=O)c1c[c]cc2ccc(C#N)cc12 + [H]; 475.3
- trifluoromethyl: N#Cc1ccc2cccc(C(F)(F)F)c2c1; N#Cc1ccc2c[c]cc(C(F)(F)F)c2c1 + [H]; 475.8
- cyano: N#Cc1ccc2cccc(C#N)c2c1; N#Cc1ccc2c[c]cc(C#N)c2c1 + [H]; 476.2
- nitro: N#Cc1ccc2cccc([N+](=O)[O-])c2c1; N#Cc1ccc2c[c]cc([N+](=O)[O-])c2c1 + [H]; 477.0

Deprotonation enthalpy

substituent: molecule; product; deprotonation enthalpy (kJ/mol)
- nitro: C=CC(SC#N)[N+](=O)[O-]; C=C[C-](SC#N)[N+](=O)[O-]; 1347.3
- formyl: C=CC(C=O)SC#N; C=C[C-](C=O)SC#N; 1356.1
- methylsulfonyl: C=CC(SC#N)S(C)(=O)=O; C=C[C-](SC#N)S(C)(=O)=O; 1369.1
- cyano: C=CC(C#N)SC#N; C=C[C-](C#N)SC#N; 1373.9
- carboxy: C=CC(SC#N)C(=O)O; C=C[C-](SC#N)C(=O)O; 1381.8
- acetyl: C=CC(SC#N)C(C)=O; C=C[C-](SC#N)C(C)=O; 1386.3
- methoxycarbonyl: C=CC(SC#N)C(=O)OC; C=C[C-](SC#N)C(=O)OC; 1395.0
- carbamoyl: C=CC(SC#N)C(N)=O; C=C[C-](SC#N)C(N)=O; 1401.9